Calculated geometry (gas phase, Å, at the energy minimum)

48
C16H26N4O2
H -2.292 2.093 1.867
H -0.875 -1.533 0.880
C -0.425 0.176 -0.335
H -1.583 0.072 2.940
H -0.936 1.751 4.479
C 1.525 -2.713 1.144
C -0.015 -0.863 0.701
H -0.099 -3.047 -5.512
C -1.609 0.992 0.165
C 0.344 -0.158 2.003
H 0.708 1.343 4.012
O -0.993 -5.182 -3.417
C 0.274 -3.245 -2.963
C 0.898 -2.187 -1.077
H 0.432 0.824 -0.536
C -0.256 1.678 3.632
C -1.342 1.666 1.498
H 2.204 -0.876 -2.061
C -0.394 -4.213 -3.848
H -0.359 3.008 -1.305
C 0.100 -3.199 -1.551
H 1.461 2.838 0.268
C 0.109 3.771 -0.677
N 1.127 -1.659 0.211
H -0.545 -3.844 -0.980
H 0.679 -3.344 1.446
H -1.685 4.027 0.522
H 0.619 -0.876 2.777
C -0.788 0.712 2.555
N -0.320 2.715 1.489
C 1.178 -2.258 -3.302
H 1.223 0.464 1.813
H -1.915 1.726 -0.581
O 1.474 3.466 -0.467
H 2.268 -3.342 0.661
N -0.270 -3.983 -5.196
H -2.466 0.327 0.305
H -0.694 -0.313 -1.272
H 0.806 3.537 3.069
H -0.851 -4.558 -5.781
C -0.606 3.883 0.663
N 1.549 -1.631 -2.151
H 1.972 -2.278 2.034
C -0.146 3.033 2.909
H 0.060 4.720 -1.209
H -0.217 4.763 1.177
H -0.945 3.707 3.250
H 1.614 -1.990 -4.248
SMILES: CN(c1cc(C(N)=O)c[nH]1)[C@@H]1CC[C@H]2[C@H](CCN2CCO)C1

33
C12H15N5O
H 1.377 -1.834 1.295
H 1.607 -0.955 -0.901
H 3.502 -2.189 -2.242
C -1.393 0.015 1.773
C -2.444 0.512 1.030
H -6.137 2.275 -1.078
C 0.880 -1.066 1.885
C -3.487 0.960 -1.189
N 4.790 -1.109 -0.953
H -1.144 0.767 -2.920
H -0.140 -0.666 -2.682
N 2.616 -0.858 -0.803
C 3.638 -1.484 -1.442
C -0.296 -0.539 1.114
C 3.221 -0.068 0.127
O -5.428 1.898 -1.604
N 4.522 -0.199 0.055
N -4.511 1.490 -0.637
H 1.694 1.336 0.560
C 2.482 0.796 1.089
H 1.392 0.747 2.932
H -1.414 0.043 2.854
H 0.519 -1.540 2.799
C -1.252 -0.112 -0.955
C -2.390 0.452 -0.364
H -3.435 0.889 -2.271
C 1.884 0.029 2.272
C -1.099 -0.214 -2.447
H 3.189 1.534 1.463
H 2.692 -0.431 2.841
N -0.236 -0.593 -0.224
H -3.313 0.942 1.507
H -1.885 -0.829 -2.885
SMILES: Cc1nc(CCCc2nnc[nH]2)ccc1/C=N/O

22
C9H9NO3
C -0.172 0.031 0.474
C 0.523 -0.934 2.557
C -2.558 2.730 -0.153
C 1.783 -1.729 -2.305
C -0.309 -0.078 1.859
H 0.438 -1.051 3.627
C -1.116 0.902 -0.279
H 0.520 0.064 -2.192
C 1.134 -0.610 -1.617
H -2.110 3.203 -1.023
C 1.472 -1.651 1.837
H -3.422 2.152 -0.467
H 2.019 -2.611 -1.726
O 2.528 -0.573 -1.943
O -1.439 0.757 -1.432
O -1.604 1.883 0.497
H 1.615 -1.855 -3.367
H 2.134 -2.344 2.340
H -2.837 3.471 0.586
H -1.066 0.501 2.364
C 0.835 -0.714 -0.159
N 1.633 -1.543 0.523
SMILES: COC(=O)c1cccnc1[C@@H]1CO1